## Calculated reaction enthalpies from bond strengths (gas phase, 298.15 K, bond dissociation enthalpies in kJ/mol, machine-learned potential, ±1.9 kJ/mol)

CC(C)C=[N+](C)[O-] + O → C[N+]([O-])=CO + CCC; broken C-C in CC(C)C=[N+](C)[O-] 442, O-H in O 496; formed C-O in C[N+]([O-])=CO 510, C-H in CCC 412; ΔH 938 - 922 = 16 kJ/mol